# Computed conformers (gas phase, atoms numbered as in the SMILES, hydrogens last, from a machine-learned potential, ±0.1 kcal/mol)

## ON[C@]1(/C=C/C2CCCCCC2)CCc2ccnnc21

conformer: shape | energy above the lowest (kcal/mol)
1: H21-O1-N2-C3 -48°; O1-N2-C3-C4 58°; N2-C3-C4-C5 -99°; C4-C5-C6-C7 115° | 0.00
2: H21-O1-N2-C3 -130°; O1-N2-C3-C4 -177°; N2-C3-C4-C5 -20°; C4-C5-C6-C7 -112° | 0.26
3: H21-O1-N2-C3 -48°; O1-N2-C3-C4 58°; N2-C3-C4-C5 -97°; C4-C5-C6-C7 -11° | 0.50
4: H21-O1-N2-C3 128°; O1-N2-C3-C4 60°; N2-C3-C4-C5 0°; C4-C5-C6-C7 -122° | 1.05
5: H21-O1-N2-C3 128°; O1-N2-C3-C4 61°; N2-C3-C4-C5 -3°; C4-C5-C6-C7 -118° | 1.34

## ON[C@]1(/C=C\C2CCCCCC2)CCc2ccnnc21

1: H21-O1-N2-C3 127°; O1-N2-C3-C4 53°; N2-C3-C4-C5 164°; C4-C5-C6-C7 -111° | 0.00
2: H21-O1-N2-C3 -130°; O1-N2-C3-C4 -171°; N2-C3-C4-C5 -63°; C4-C5-C6-C7 -112° | 0.80
3: H21-O1-N2-C3 127°; O1-N2-C3-C4 52°; N2-C3-C4-C5 165°; C4-C5-C6-C7 120° | 0.82
4: H21-O1-N2-C3 -52°; O1-N2-C3-C4 57°; N2-C3-C4-C5 -90°; C4-C5-C6-C7 -106° | 1.45
5: H21-O1-N2-C3 -102°; O1-N2-C3-C4 -50°; N2-C3-C4-C5 172°; C4-C5-C6-C7 120° | 2.01

## ON[C@]1(/C=N/c2ccc3ccoc3c2)CCN[C@H]2CCCC[C@H]21

1: H24-O1-N2-C3 127°; O1-N2-C3-C4 59°; N2-C3-C4-N5 39°; C4-N5-C6-C7 -136°; N2 on C3 axial; C4 on C3 equatorial; C19 on C18 equatorial; C22 on C23 axial; N17 on C18 axial; C3 on C23 equatorial | 0.00
2: H24-O1-N2-C3 123°; O1-N2-C3-C4 50°; N2-C3-C4-N5 -134°; C4-N5-C6-C7 -46°; N2 on C3 axial; C4 on C3 equatorial; C19 on C18 equatorial; C22 on C23 axial; N17 on C18 axial; C3 on C23 equatorial | 0.39
3: H24-O1-N2-C3 130°; O1-N2-C3-C4 -74°; N2-C3-C4-N5 -132°; C4-N5-C6-C7 -46°; N2 on C3 axial; C4 on C3 equatorial; C19 on C18 equatorial; C22 on C23 axial; N17 on C18 axial; C3 on C23 equatorial | 1.85
4: H24-O1-N2-C3 -40°; O1-N2-C3-C4 65°; N2-C3-C4-N5 -80°; C4-N5-C6-C7 40°; N2 on C3 axial; C4 on C3 equatorial; C19 on C18 equatorial; C22 on C23 axial; N17 on C18 axial; C3 on C23 equatorial; hydrogen bond O1-H···N5 2.08 Å | 2.28